Conformers (computed, gas phase, atoms numbered as in the SMILES, hydrogens last, machine-learned potential, ±0.4 kJ/mol):

**N#C[C@@H]1C[C@@H]2[C@@H](C1)[C@@H](S)[C@H](CS(N)(=O)=O)C[C@H]2/C=C\n1ncnn1**

conformer	shape	energy above the lowest (kJ/mol)
1	C6-C8-S9-H33 -90°; C8-C10-C11-S12 56°; C10-C11-S12-N13 168°; C11-S12-N13-H37 -114°; C16-C17-C18-C19 -131°; C4 on C5 equatorial; C7 on C6 equatorial; S9 on C8 axial; C11 on C10 axial; C18 on C17 equatorial	0.00
2	C6-C8-S9-H33 57°; C8-C10-C11-S12 56°; C10-C11-S12-N13 167°; C11-S12-N13-H37 119°; C16-C17-C18-C19 -130°; C4 on C5 equatorial; C7 on C6 equatorial; S9 on C8 axial; C11 on C10 axial; C18 on C17 equatorial	1.57
3	C6-C8-S9-H33 58°; C8-C10-C11-S12 55°; C10-C11-S12-N13 167°; C11-S12-N13-H37 -112°; C16-C17-C18-C19 -130°; C4 on C5 equatorial; C7 on C6 equatorial; S9 on C8 axial; C11 on C10 axial; C18 on C17 equatorial	2.46
4	C6-C8-S9-H33 -83°; C8-C10-C11-S12 63°; C10-C11-S12-N13 -83°; C11-S12-N13-H37 130°; C16-C17-C18-C19 -131°; C4 on C5 equatorial; C7 on C6 equatorial; S9 on C8 axial; C11 on C10 axial; C18 on C17 equatorial	6.10
5	C6-C8-S9-H33 -72°; C8-C10-C11-S12 -89°; C10-C11-S12-N13 -68°; C11-S12-N13-H37 -114°; C16-C17-C18-C19 -127°; C4 on C5 equatorial; C7 on C6 equatorial; S9 on C8 axial; C11 on C10 axial; C18 on C17 equatorial; hydrogen bond N13-H···N21 2.03 Å	9.36

**N#C[C@@H]1C[C@@H]2[C@@H](S)[C@H](CS(N)(=O)=O)C[C@H](/C=C\n3ncnn3)[C@@H]2C1**

conformer	shape	energy above the lowest (kJ/mol)
1	C5-C6-S7-H30 -150°; C6-C8-C9-S10 -57°; C8-C9-S10-N11 78°; C9-S10-N11-H34 -117°; C14-C15-C16-C17 147°; C4 on C5 equatorial; S7 on C6 equatorial; C9 on C8 equatorial; C16 on C15 equatorial; C24 on C23 axial; hydrogen bond N11-H···N1 2.22 Å	0.00
2	C5-C6-S7-H30 66°; C6-C8-C9-S10 161°; C8-C9-S10-N11 -173°; C9-S10-N11-H34 -123°; C14-C15-C16-C17 149°; C4 on C5 equatorial; S7 on C6 equatorial; C9 on C8 equatorial; C16 on C15 equatorial; C24 on C23 axial	10.02
3	C5-C6-S7-H30 -152°; C6-C8-C9-S10 -59°; C8-C9-S10-N11 -176°; C9-S10-N11-H34 -118°; C14-C15-C16-C17 91°; C4 on C5 equatorial; S7 on C6 equatorial; C9 on C8 equatorial; C16 on C15 equatorial; C24 on C23 axial	13.08
4	C5-C6-S7-H30 -98°; C6-C8-C9-S10 152°; C8-C9-S10-N11 -66°; C9-S10-N11-H34 -103°; C14-C15-C16-C17 150°; C4 on C5 equatorial; S7 on C6 equatorial; C9 on C8 equatorial; C16 on C15 equatorial; C24 on C23 axial	13.91
5	C5-C6-S7-H30 -152°; C6-C8-C9-S10 -59°; C8-C9-S10-N11 -175°; C9-S10-N11-H34 -117°; C14-C15-C16-C17 88°; C4 on C5 equatorial; S7 on C6 equatorial; C9 on C8 equatorial; C16 on C15 equatorial; C24 on C23 axial	14.43

**N#C[C@@H]1C[C@H]2[C@@H](S)[C@H](CS(N)(=O)=O)C[C@@H](/C=C/n3ncnn3)[C@H]2C1**

conformer	shape	energy above the lowest (kJ/mol)
1	C5-C6-S7-H30 70°; C6-C8-C9-S10 156°; C8-C9-S10-N11 -58°; C9-S10-N11-H34 -109°; C14-C15-C16-C17 -15°; C4 on C5 axial; S7 on C6 equatorial; C9 on C8 equatorial; C16 on C15 axial; C24 on C23 equatorial	0.00
2	C5-C6-S7-H30 74°; C6-C8-C9-S10 148°; C8-C9-S10-N11 177°; C9-S10-N11-H34 -119°; C14-C15-C16-C17 -14°; C4 on C5 axial; S7 on C6 equatorial; C9 on C8 equatorial; C16 on C15 axial; C24 on C23 equatorial	2.92
3	C5-C6-S7-H30 64°; C6-C8-C9-S10 -73°; C8-C9-S10-N11 169°; C9-S10-N11-H34 -108°; C14-C15-C16-C17 -9°; C4 on C5 axial; S7 on C6 equatorial; C9 on C8 equatorial; C16 on C15 axial; C24 on C23 equatorial	9.94
4	C5-C6-S7-H30 66°; C6-C8-C9-S10 -73°; C8-C9-S10-N11 176°; C9-S10-N11-H34 -112°; C14-C15-C16-C17 1°	12.02
5	C5-C6-S7-H30 70°; C6-C8-C9-S10 158°; C8-C9-S10-N11 -64°; C9-S10-N11-H34 -105°; C14-C15-C16-C17 1°	12.97

**N#C[C@@H]1C[C@@H]2[C@@H](CNCN[C@@H]3C[C@@H]([N+](=O)[O-])CN[C@H]23)CN1**

conformer	shape	energy above the lowest (kJ/mol)
1	C12-C13-N14-O15 58°; C2 on C3 equatorial; C19 on C5 axial; C7 on C6 equatorial; N10 on C11 axial; N14 on C13 equatorial; C5 on C19 equatorial	0.00
2	C12-C13-N14-O15 40°; C2 on C3 equatorial; C19 on C5 axial; C7 on C6 equatorial; N10 on C11 axial; N14 on C13 equatorial; C5 on C19 equatorial	0.26
3	C12-C13-N14-O15 62°; C2 on C3 equatorial; C19 on C5 axial; C7 on C6 equatorial; N10 on C11 axial; N14 on C13 equatorial; C5 on C19 equatorial	24.37